Computed geometry (isolated molecules, Å, at the energy minimum):

**CCC(C)(C)CN(C)C, C8H19N**

28
CCC(C)(C)CN(C)C
C -0.17 2.11 -1.03
H 1.76 0.55 -0.15
H -1.99 0.55 -2.41
H -2.49 0.93 0.01
C -1.69 0.24 -0.27
H 0.10 -2.54 -0.71
C 0.83 -0.02 -0.25
H 0.80 -0.39 -1.27
C 0.92 -2.42 -0.01
H -2.92 -0.78 -1.73
H 0.87 -3.23 0.72
H 1.77 -1.86 2.40
N 0.82 -1.15 0.68
H -1.73 -0.60 0.43
H -1.03 2.78 -0.98
C -0.35 0.95 -0.05
H 2.87 -1.07 1.25
H -1.14 2.22 1.51
H 1.87 -2.53 -0.56
H -0.08 1.76 -2.06
C 1.86 -1.04 1.69
H -1.20 -0.98 -2.02
H -0.47 0.70 2.10
C -1.96 -0.27 -1.68
H 0.61 2.01 1.59
H 1.75 -0.10 2.23
H 0.72 2.68 -0.79
C -0.34 1.50 1.37

Rotational constants (GHz): 2.052, 1.179, 0.924

**ClC/C=C/OCc1ccncc1, C9H10ClNO**

22
ClC/C=C/OCc1ccncc1
O -0.76 1.11 1.63
C -1.74 -0.20 -0.72
H 2.24 3.12 0.12
H -2.18 0.77 -0.49
H 0.21 -0.68 2.00
H -1.54 -0.62 2.26
C 1.39 1.20 0.52
C -0.43 -2.10 -0.15
H -0.29 -3.55 -1.73
H 2.74 1.86 -1.02
C -1.95 -0.78 -1.97
H 0.22 2.81 1.24
C 2.48 2.07 0.02
C 0.32 1.74 1.11
H -2.54 -0.27 -2.71
Cl 4.00 1.80 0.94
C -0.73 -0.31 1.59
C -0.70 -2.60 -1.42
H 0.19 -2.66 0.53
H 1.49 0.14 0.37
C -0.97 -0.87 0.21
N -1.44 -1.96 -2.33

Rotational constants (GHz): 1.407, 0.380, 0.345

**CC(=O)C/C=C/C(C)(C)C, C9H16O**

26
CC(=O)C/C=C/C(C)(C)C
C 0.09 1.25 -3.24
C -0.03 -1.07 1.22
H -0.97 -2.60 -0.00
H 0.85 1.31 -4.01
H 1.36 0.15 2.36
H -0.89 1.43 -3.68
H -1.52 1.94 -1.18
H 2.09 -0.66 0.96
H -0.49 3.18 -0.45
C -0.54 0.03 0.32
H -1.06 -0.32 2.98
H 0.32 -3.20 1.04
C -1.01 -1.23 2.38
C -0.50 2.20 -0.92
C 1.36 -0.77 1.77
C 0.01 -2.37 0.41
H -1.53 -0.15 -0.09
C 0.08 1.17 -0.00
H 0.08 0.26 -2.79
H -0.71 -2.06 3.02
O 1.21 3.14 -2.30
H 0.72 -2.29 -0.42
H 1.69 -1.59 2.41
C 0.35 2.29 -2.18
H -2.02 -1.44 2.01
H 1.07 1.38 0.39

Rotational constants (GHz): 2.580, 0.570, 0.549

**CSC[C@@](N)(O)C(F)F, C4H9F2NOS**

18
CSC[C@@](N)(O)C(F)F
H -1.06 3.21 1.61
O -1.14 -0.64 0.26
H -1.62 1.56 1.26
H -1.44 -1.54 0.40
F -0.07 -2.89 -0.89
H -0.05 1.05 -1.32
N 1.12 -1.16 0.92
C -1.02 2.39 0.90
S 0.72 1.92 0.77
H 1.64 0.66 -0.97
C 0.24 -0.70 -0.10
H -1.39 2.73 -0.06
H 1.12 -0.50 1.69
C 0.40 -1.67 -1.28
H 1.43 -1.78 -1.59
F -0.35 -1.28 -2.33
H 0.84 -2.07 1.27
C 0.64 0.70 -0.55

Rotational constants (GHz): 2.614, 0.787, 0.749

**CC(C)(C#N)CCl, C5H8ClN**

15
CC(C)(C#N)CCl
H 1.95 0.34 -0.33
C -0.85 -0.53 1.36
H 0.23 -0.77 -1.84
H 0.02 -2.07 -0.67
C -0.09 -0.09 0.17
N -1.45 -0.87 2.29
Cl 0.12 2.01 -1.60
H -0.52 1.99 0.65
C 1.39 -0.00 0.53
H -1.73 1.22 -0.40
C -0.67 1.29 -0.17
H 1.76 -0.98 0.84
H 1.55 0.70 1.35
H -1.38 -1.15 -1.22
C -0.32 -1.09 -0.96

Rotational constants (GHz): 3.884, 1.292, 1.232